# Bonds broken and formed, calculated (gas phase, 298.15 K, bond dissociation enthalpies in kJ/mol, ±2 kJ/mol)

C=CC(OCC=CSC)OC(C)=O + F → CF + C=CC(OC=O)OCC=CSC; broken C-C in C=CC(OCC=CSC)OC(C)=O 393, F-H in F 570; formed C-F in CF 461, C-H in C=CC(OC=O)OCC=CSC 410; ΔH 963 - 871 = 92 kJ/mol

C=CC(C=O)C=CC(=O)OC + F → COC(=O)C=CC(F)C=O + C=C; broken C-C in C=CC(C=O)C=CC(=O)OC 329, F-H in F 570; formed C-F in COC(=O)C=CC(F)C=O 378, C-H in C=C 462; ΔH 899 - 840 = 59 kJ/mol